## Calculated electron affinities of radicals (isolated molecules, 298.15 K, ±0.5 kcal/mol)

radical           anion              electron affinity (kcal/mol)
[NH]c1cc(Br)ccn1  [NH-]c1cc(Br)ccn1  55.2